Calculated positions (Å) and forces (eV/Å, ±0.009), distorted molecules. Atoms in the order of the SMILES, hydrogens last

## NCC(=O)C(=O)CCO

Energy above the relaxed shape: 0.41 eV

18
positions, forces
N -2.92 -1.79 0.98 0.73 0.23 1.59
C -2.02 -0.64 0.94 -0.91 -0.23 -2.01
C -0.78 -0.86 0.03 -1.87 3.78 3.09
O -0.55 -1.84 -0.54 0.89 -3.90 -2.32
C 0.14 0.32 -0.04 0.87 3.21 0.42
O -0.15 1.40 0.53 0.43 -2.55 -1.08
C 1.44 0.17 -0.82 -0.99 -0.53 -1.26
C 2.27 1.43 -0.89 -1.69 -0.15 -1.85
O 2.71 1.84 0.33 0.27 0.63 1.54
H -2.42 -2.59 1.35 -0.11 0.07 -0.03
H -3.25 -2.07 0.09 -0.18 0.00 -1.02
H -1.69 -0.34 1.91 0.14 0.05 0.68
H -2.60 0.22 0.53 0.61 -0.48 0.33
H 2.01 -0.62 -0.36 0.32 -0.52 0.32
H 1.18 -0.25 -1.86 0.27 0.67 1.35
H 3.10 1.24 -1.55 0.65 -0.06 -0.06
H 1.67 2.20 -1.42 0.27 -0.19 0.37
H 1.92 2.11 0.82 0.32 -0.04 -0.05

## O=C/C=C\[C@@H]1C[C@H]1c1ccc(F)cc1

Energy above the relaxed shape: 0.51 eV

25
positions, forces
O 4.29 2.75 0.39 -1.43 -0.38 -0.43
C 3.12 2.37 0.21 2.11 1.03 1.58
C 2.04 2.82 1.07 -2.21 -0.24 -0.35
C 0.73 2.42 0.93 2.66 -1.28 -2.22
C 0.20 1.42 -0.08 0.20 1.58 2.72
C -1.19 1.61 -0.53 -1.50 0.31 -1.70
C -0.94 0.52 0.47 1.09 0.11 -1.81
C -0.89 -0.90 0.05 -1.00 0.28 -0.36
C -0.04 -1.82 0.63 0.10 2.00 0.81
C -0.05 -3.13 0.30 0.95 -1.74 0.07
C -0.90 -3.54 -0.69 -0.25 -0.88 0.12
F -0.87 -4.84 -1.03 -0.10 -0.08 -0.16
C -1.80 -2.70 -1.27 -0.82 -0.27 -1.79
C -1.78 -1.35 -0.93 -0.46 -0.52 -0.24
H 2.92 1.63 -0.51 -0.33 -0.79 -1.04
H 2.26 3.58 1.80 0.27 0.06 0.18
H 0.02 2.83 1.55 -1.35 0.80 1.26
H 0.89 0.97 -0.73 0.62 -0.56 -0.76
H -1.76 2.50 -0.22 0.54 -0.52 0.00
H -1.40 1.37 -1.61 0.20 0.00 1.45
H -1.21 0.76 1.46 -0.31 0.02 1.05
H 0.64 -1.45 1.37 0.32 0.02 0.38
H 0.63 -3.85 0.76 -0.19 0.23 -0.14
H -2.44 -3.13 -2.09 0.61 0.71 1.06
H -2.50 -0.71 -1.44 0.28 0.11 0.30

## Cc1ccc([C@@H](O)/C=C/C(=O)C(F)F)cc1

Energy above the relaxed shape: 0.66 eV

28
positions, forces
C 4.33 -1.64 -0.94 0.54 -0.65 1.43
C 2.83 -1.38 -0.85 1.07 0.69 0.59
C 2.05 -1.43 -2.01 0.36 -0.03 0.93
C 0.69 -1.17 -1.92 -1.06 0.42 -0.08
C 0.11 -0.82 -0.69 0.29 -0.53 -0.92
C -1.39 -0.55 -0.65 0.24 -0.28 2.20
O -2.03 -1.41 0.34 0.32 0.35 -0.81
C -1.63 0.87 -0.22 1.54 0.27 -3.24
C -2.30 1.28 0.80 -1.82 -2.68 2.90
C -2.49 2.63 1.12 0.95 5.38 -0.98
O -1.97 3.58 0.46 -1.20 -2.04 1.43
C -3.33 3.07 2.36 0.89 -2.56 -0.61
F -4.56 2.52 2.24 -0.31 0.35 0.07
F -2.74 2.45 3.43 -0.10 0.31 0.19
C 0.91 -0.78 0.46 0.03 0.12 -1.44
C 2.27 -0.99 0.40 -0.94 -1.05 -2.94
H 4.74 -1.56 -1.94 -0.16 0.09 -0.25
H 4.95 -0.95 -0.28 -0.90 -0.68 -0.71
H 4.58 -2.69 -0.59 -0.34 1.14 -0.37
H 2.50 -1.65 -2.95 0.14 -0.15 -0.32
H 0.07 -1.19 -2.82 0.28 -0.03 0.47
H -1.83 -0.69 -1.62 -0.17 -0.15 -0.59
H -1.75 -2.31 0.17 -0.03 0.22 0.00
H -1.22 1.64 -0.91 -0.14 -0.62 0.46
H -2.74 0.51 1.47 0.26 0.76 -0.44
H -3.37 4.12 2.54 -0.11 0.76 -0.12
H 0.43 -0.51 1.34 -0.64 0.40 1.67
H 2.87 -0.98 1.25 1.02 0.18 1.46